**Bond strengths (computed, isolated molecules, 298.15 K, ±0.02 eV)**

**CC(=O)c1nnc[nH]1**

{"bond": "C-C", "radicals_formed": "methyl radical ([CH3]) + O=[C]c1nnc[nH]1", "bond_dissociation_enthalpy_ev": 3.968}
{"bond": "C-C", "radicals_formed": "acetyl radical (C[C]=O) + [c]1nnc[nH]1", "bond_dissociation_enthalpy_ev": 4.648}
{"bond": "C-H", "radicals_formed": "[CH2]C(=O)c1nnc[nH]1 + hydrogen atom ([H])", "bond_dissociation_enthalpy_ev": 4.149}
{"bond": "C-H", "radicals_formed": "CC(=O)c1nn[c][nH]1 + hydrogen atom ([H])", "bond_dissociation_enthalpy_ev": 5.176}
{"bond": "N-H", "radicals_formed": "CC(=O)C1=NN=C[N]1 + hydrogen atom ([H])", "bond_dissociation_enthalpy_ev": 4.746}

**O=C(CO)CCCO**

{"bond": "C-C", "radicals_formed": "O=[C]CCCO + [CH2]O", "bond_dissociation_enthalpy_ev": 3.589}
{"bond": "C-O", "radicals_formed": "[CH2]C(=O)CCCO + hydroxyl radical ([OH])", "bond_dissociation_enthalpy_ev": 3.935}
{"bond": "C-C", "radicals_formed": "O=[C]CO + [CH2]CCO", "bond_dissociation_enthalpy_ev": 3.812}
{"bond": "C-C", "radicals_formed": "[CH2]C(=O)CO + [CH2]CO", "bond_dissociation_enthalpy_ev": 3.688}
{"bond": "C-C", "radicals_formed": "[CH2]CC(=O)CO + [CH2]O", "bond_dissociation_enthalpy_ev": 3.796}
{"bond": "C-O", "radicals_formed": "[CH2]CCC(=O)CO + hydroxyl radical ([OH])", "bond_dissociation_enthalpy_ev": 4.136}
{"bond": "C-H", "radicals_formed": "O=C([CH]O)CCCO + hydrogen atom ([H])", "bond_dissociation_enthalpy_ev": 3.495}
{"bond": "O-H", "radicals_formed": "[O]CC(=O)CCCO + hydrogen atom ([H])", "bond_dissociation_enthalpy_ev": 4.694}
{"bond": "C-H", "radicals_formed": "O=C([CH]CCO)CO + hydrogen atom ([H])", "bond_dissociation_enthalpy_ev": 4.003}
{"bond": "C-H", "radicals_formed": "O=C(CO)C[CH]CO + hydrogen atom ([H])", "bond_dissociation_enthalpy_ev": 4.352}
{"bond": "C-H", "radicals_formed": "O=C(CO)CC[CH]O + hydrogen atom ([H])", "bond_dissociation_enthalpy_ev": 4.135}
{"bond": "O-H", "radicals_formed": "[O]CCCC(=O)CO + hydrogen atom ([H])", "bond_dissociation_enthalpy_ev": 4.549}

**CC(=O)OCC=CCN**

{"bond": "C-C", "radicals_formed": "methyl radical ([CH3]) + NCC=CCO[C]=O", "bond_dissociation_enthalpy_ev": 4.083}
{"bond": "C-O", "radicals_formed": "acetyl radical (C[C]=O) + NCC=CC[O]", "bond_dissociation_enthalpy_ev": 4.345}
{"bond": "C-O", "radicals_formed": "CC([O])=O + [CH2]C=CCN", "bond_dissociation_enthalpy_ev": 3.207}
{"bond": "C-C", "radicals_formed": "[CH2]OC(C)=O + [CH]=CCN", "bond_dissociation_enthalpy_ev": 4.354}
{"bond": "C-C", "radicals_formed": "[CH]=CCOC(C)=O + [CH2]N", "bond_dissociation_enthalpy_ev": 4.086}
{"bond": "C-N", "radicals_formed": "[CH2]C=CCOC(C)=O + amino radical ([NH2])", "bond_dissociation_enthalpy_ev": 3.083}
{"bond": "C-H", "radicals_formed": "[CH2]C(=O)OCC=CCN + hydrogen atom ([H])", "bond_dissociation_enthalpy_ev": 4.273}
{"bond": "C-H", "radicals_formed": "CC(=O)O[CH]C=CCN + hydrogen atom ([H])", "bond_dissociation_enthalpy_ev": 3.631}
{"bond": "C-H", "radicals_formed": "CC(=O)OC[C]=CCN + hydrogen atom ([H])", "bond_dissociation_enthalpy_ev": 4.736}
{"bond": "C-H", "radicals_formed": "CC(=O)OCC=[C]CN + hydrogen atom ([H])", "bond_dissociation_enthalpy_ev": 4.695}
{"bond": "C-H", "radicals_formed": "CC(=O)OCC=C[CH]N + hydrogen atom ([H])", "bond_dissociation_enthalpy_ev": 3.343}
{"bond": "N-H", "radicals_formed": "CC(=O)OCC=CC[NH] + hydrogen atom ([H])", "bond_dissociation_enthalpy_ev": 4.353}

**NCC(Br)CO**

{"bond": "C-N", "radicals_formed": "amino radical ([NH2]) + [CH2]C(Br)CO", "bond_dissociation_enthalpy_ev": 3.668}
{"bond": "C-C", "radicals_formed": "[CH2]N + OC[CH]Br", "bond_dissociation_enthalpy_ev": 3.680}
{"bond": "C-Br", "radicals_formed": "NC[CH]CO + bromine atom ([Br])", "bond_dissociation_enthalpy_ev": 3.153}
{"bond": "C-C", "radicals_formed": "NC[CH]Br + [CH2]O", "bond_dissociation_enthalpy_ev": 3.823}
{"bond": "C-O", "radicals_formed": "[CH2]C(Br)CN + hydroxyl radical ([OH])", "bond_dissociation_enthalpy_ev": 4.053}
{"bond": "N-H", "radicals_formed": "[NH]CC(Br)CO + hydrogen atom ([H])", "bond_dissociation_enthalpy_ev": 4.416}
{"bond": "C-H", "radicals_formed": "N[CH]C(Br)CO + hydrogen atom ([H])", "bond_dissociation_enthalpy_ev": 3.755}
{"bond": "C-H", "radicals_formed": "NC[C](Br)CO + hydrogen atom ([H])", "bond_dissociation_enthalpy_ev": 4.281}
{"bond": "C-H", "radicals_formed": "NCC(Br)[CH]O + hydrogen atom ([H])", "bond_dissociation_enthalpy_ev": 3.683}
{"bond": "O-H", "radicals_formed": "NCC(Br)C[O] + hydrogen atom ([H])", "bond_dissociation_enthalpy_ev": 4.627}

**Clc1ccn[nH]1**

{"bond": "C-Cl", "radicals_formed": "chlorine atom ([Cl]) + [c]1ccn[nH]1", "bond_dissociation_enthalpy_ev": 4.360}
{"bond": "C-H", "radicals_formed": "Clc1[c]cn[nH]1 + hydrogen atom ([H])", "bond_dissociation_enthalpy_ev": 5.277}
{"bond": "C-H", "radicals_formed": "Clc1c[c]n[nH]1 + hydrogen atom ([H])", "bond_dissociation_enthalpy_ev": 5.084}
{"bond": "N-H", "radicals_formed": "ClC1=CC=N[N]1 + hydrogen atom ([H])", "bond_dissociation_enthalpy_ev": 4.506}

**OCC1CCN(CO)C1**

{"bond": "C-O", "radicals_formed": "hydroxyl radical ([OH]) + [CH2]C1CCN(CO)C1", "bond_dissociation_enthalpy_ev": 4.186}
{"bond": "C-C", "radicals_formed": "[CH2]O + OCN1C[CH]CC1", "bond_dissociation_enthalpy_ev": 3.746}
{"bond": "C-N", "radicals_formed": "OCC1CC[N]C1 + [CH2]O", "bond_dissociation_enthalpy_ev": 3.524}
{"bond": "C-O", "radicals_formed": "[CH2]N1CCC(CO)C1 + hydroxyl radical ([OH])", "bond_dissociation_enthalpy_ev": 3.950}
{"bond": "O-H", "radicals_formed": "[O]CC1CCN(CO)C1 + hydrogen atom ([H])", "bond_dissociation_enthalpy_ev": 4.611}
{"bond": "C-H", "radicals_formed": "O[CH]C1CCN(CO)C1 + hydrogen atom ([H])", "bond_dissociation_enthalpy_ev": 4.066}
{"bond": "C-H", "radicals_formed": "OC[C]1CCN(CO)C1 + hydrogen atom ([H])", "bond_dissociation_enthalpy_ev": 4.293}
{"bond": "C-H", "radicals_formed": "OCC1[CH]CN(CO)C1 + hydrogen atom ([H])", "bond_dissociation_enthalpy_ev": 4.267}
{"bond": "C-H", "radicals_formed": "OCC1C[CH]N(CO)C1 + hydrogen atom ([H])", "bond_dissociation_enthalpy_ev": 4.044}
{"bond": "C-H", "radicals_formed": "O[CH]N1CCC(CO)C1 + hydrogen atom ([H])", "bond_dissociation_enthalpy_ev": 4.148}
{"bond": "O-H", "radicals_formed": "[O]CN1CCC(CO)C1 + hydrogen atom ([H])", "bond_dissociation_enthalpy_ev": 4.556}
{"bond": "C-H", "radicals_formed": "OCC1[CH]N(CO)CC1 + hydrogen atom ([H])", "bond_dissociation_enthalpy_ev": 3.988}

**CP(C)c1cnn[nH]1**

{"bond": "C-P", "radicals_formed": "methyl radical ([CH3]) + C[P]c1cnn[nH]1", "bond_dissociation_enthalpy_ev": 3.057}
{"bond": "C-P", "radicals_formed": "C[P]C + [c]1cnn[nH]1", "bond_dissociation_enthalpy_ev": 4.154}
{"bond": "C-H", "radicals_formed": "[CH2]P(C)c1cnn[nH]1 + hydrogen atom ([H])", "bond_dissociation_enthalpy_ev": 4.255}
{"bond": "C-H", "radicals_formed": "CP(C)c1[c]nn[nH]1 + hydrogen atom ([H])", "bond_dissociation_enthalpy_ev": 5.162}
{"bond": "N-H", "radicals_formed": "CP(C)C1=CN=N[N]1 + hydrogen atom ([H])", "bond_dissociation_enthalpy_ev": 4.366}

**C#CCC=CC(=O)CC**

{"bond": "C-C", "radicals_formed": "[C]#C + [CH2]C=CC(=O)CC", "bond_dissociation_enthalpy_ev": 4.660}
{"bond": "C-C", "radicals_formed": "C#C[CH2] + [CH]=CC(=O)CC", "bond_dissociation_enthalpy_ev": 3.898}
{"bond": "C-C", "radicals_formed": "[CH]=CCC#C + CC[C]=O", "bond_dissociation_enthalpy_ev": 4.226}
{"bond": "C-C", "radicals_formed": "C#CCC=C[C]=O + ethyl radical ([CH2]C)", "bond_dissociation_enthalpy_ev": 3.626}
{"bond": "C-C", "radicals_formed": "C#CCC=CC([CH2])=O + methyl radical ([CH3])", "bond_dissociation_enthalpy_ev": 3.649}
{"bond": "C-H", "radicals_formed": "[C]#CCC=CC(=O)CC + hydrogen atom ([H])", "bond_dissociation_enthalpy_ev": 5.788}
{"bond": "C-H", "radicals_formed": "C#C[CH]C=CC(=O)CC + hydrogen atom ([H])", "bond_dissociation_enthalpy_ev": 3.342}
{"bond": "C-H", "radicals_formed": "C#CC[C]=CC(=O)CC + hydrogen atom ([H])", "bond_dissociation_enthalpy_ev": 4.743}
{"bond": "C-H", "radicals_formed": "C#CCC=[C]C(=O)CC + hydrogen atom ([H])", "bond_dissociation_enthalpy_ev": 4.807}
{"bond": "C-H", "radicals_formed": "C#CCC=CC(=O)[CH]C + hydrogen atom ([H])", "bond_dissociation_enthalpy_ev": 3.932}
{"bond": "C-H", "radicals_formed": "C#CCC=CC(=O)C[CH2] + hydrogen atom ([H])", "bond_dissociation_enthalpy_ev": 4.403}